Enthalpies of isomers, computed (isolated molecules, 298.15 K, ±0.9 kJ/mol):

**C7H14O2**

isomer,relative enthalpy (kJ/mol)
CO[C@@H]1CCC[C@@H]1CO,0
CO[C@@H]1CCC[C@H]1CO,0

**C7H15NO2S**

isomer,relative enthalpy (kJ/mol)
CC/C=C/N(C)CS(C)(=O)=O,0
CC/C=C\N(C)CS(C)(=O)=O,17

**C12H11F3O**

isomer,relative enthalpy (kJ/mol)
FC(F)(F)c1ccc([C@@H]2C[C@H]2[C@@H]2CO2)cc1,0
FC(F)(F)c1ccc([C@@H]2C[C@H]2[C@H]2CO2)cc1,0
FC(F)(F)c1ccc([C@@H]2C[C@@H]2[C@H]2CO2)cc1,1
FC(F)(F)c1ccc([C@@H]2C[C@@H]2[C@@H]2CO2)cc1,4

**C5H9NO**

isomer,relative enthalpy (kJ/mol)
C=C(N)/C=C/CO,0
C=C(N)/C=C\CO,7

**C9H14N2O4**

isomer,relative enthalpy (kJ/mol)
COC(=O)ON[C@@H]1CC[C@@H]2C[C@@]21C(N)=O,0
COC(=O)ON[C@@H]1CC[C@H]2C[C@]21C(N)=O,5

**C8H14O4S**

isomer,relative enthalpy (kJ/mol)
CC(C)[C@@H]1C[C@@H](S(C)(=O)=O)OC1=O,0
CC(C)[C@@H]1C[C@H](S(C)(=O)=O)OC1=O,7

**C7H13ClO**

isomer,relative enthalpy (kJ/mol)
OC[C@H]1CC[C@H](Cl)CC1,0
OC[C@H]1CC[C@@H](Cl)CC1,1

**C8H14OS**

isomer,relative enthalpy (kJ/mol)
C=C[C@@H](CC)S/C=C\CO,0
C=C[C@@H](CC)S/C=C/CO,1